## Enthalpies of isomers of C14H12ClNOS, calculated (gas phase, 298.15 K, from a machine-learned potential, ±3 kJ/mol)

isomer: ΔH relative to the lowest isomer listed (kJ/mol)
S=C(Cc1ccncc1)OCc1ccc(Cl)cc1: 56
O=C(Cc1cccc(Cl)c1)[C@H]1CCc2sncc21: 34
O=C(Cc1ccc(Cl)cc1)SCc1ccncc1: 0